Reaction enthalpies from bond strengths, calculated (isolated molecules, 298.15 K, bond dissociation enthalpies in kcal/mol, ±0.6 kcal/mol)

OCC(CO)c1ccc(F)cc1 + F -> OCC(F)c1ccc(F)cc1 + CO; broken C-C in OCC(CO)c1ccc(F)cc1 76.8, F-H in F 136.3; formed C-F in OCC(F)c1ccc(F)cc1 104.4, C-H in CO 96.0; ΔH 213.1 - 200.4 = 12.7 kcal/mol